## Bonds broken and formed, computed (isolated molecules, 298.15 K, bond dissociation enthalpies in kJ/mol, ±2 kJ/mol)

CC(=O)OCNCBr + CCl → C + O=C(CCl)OCNCBr
Broken: H-C in CC(=O)OCNCBr 414, C-Cl in CCl 350
Formed: H-C in C 438, C-Cl in O=C(CCl)OCNCBr 307
ΔH = 764 - 745 = 19 kJ/mol

CC(=O)OCNCC1CC1 + S → SC1CC1 + CNCOC(C)=O
Broken: C-C in CC(=O)OCNCC1CC1 387, S-H in S 380
Formed: C-S in SC1CC1 349, C-H in CNCOC(C)=O 391
ΔH = 767 - 740 = 27 kJ/mol

CC(=O)OCNCCl + [H][H] → Cl + CNCOC(C)=O
Broken: Cl-C in CC(=O)OCNCCl 339, H-H in [H][H] 435
Formed: Cl-H in Cl 431, C-H in CNCOC(C)=O 391
ΔH = 774 - 822 = -48 kJ/mol

CC(=O)OCNCN + [H][H] → NCNCO + CC=O
Broken: O-C in CC(=O)OCNCN 420, H-H in [H][H] 435
Formed: O-H in NCNCO 439, C-H in CC=O 373
ΔH = 855 - 812 = 43 kJ/mol

CC(=O)OCNC[N+](=O)[O-] + Cl → O=[N+]([O-])CNCCl + CC(=O)O
Broken: C-O in CC(=O)OCNC[N+](=O)[O-] 361, Cl-H in Cl 431
Formed: C-Cl in O=[N+]([O-])CNCCl 334, O-H in CC(=O)O 457
ΔH = 792 - 791 = 1 kJ/mol

CC(=O)OCNCc1ccccc1 + [H][H] → CC=O + OCNCc1ccccc1
Broken: C-O in CC(=O)OCNCc1ccccc1 424, H-H in [H][H] 435
Formed: C-H in CC=O 373, O-H in OCNCc1ccccc1 438
ΔH = 859 - 811 = 48 kJ/mol